Conformers, calculated (gas phase, atoms numbered as in the SMILES, hydrogens last, ±0.4 kJ/mol)

C[Si](C)(C)[C@@]1(CCCc2ccco2)O[C@@H](C(N)=O)[C@@H]1S(N)(=O)=O:

| conformer | shape | ΔE (kJ/mol) |
| --- | --- | --- |
| 1 | C1-Si2-C5-C6 -79°; Si2-C5-C6-C7 56°; C5-C6-C7-C8 171°; C6-C7-C8-C9 179°; C7-C8-C9-C10 -116° | 0.0 |
| 2 | C1-Si2-C5-C6 -160°; Si2-C5-C6-C7 -56°; C5-C6-C7-C8 -170°; C6-C7-C8-C9 -175°; C7-C8-C9-C10 114°; hydrogen bond N21-H···O18 2.18 Å | 0.4 |
| 3 | C1-Si2-C5-C6 -166°; Si2-C5-C6-C7 -56°; C5-C6-C7-C8 -171°; C6-C7-C8-C9 66°; C7-C8-C9-C10 84°; hydrogen bond N17-H···O23 2.10 Å | 9.5 |
| 4 | C1-Si2-C5-C6 -47°; Si2-C5-C6-C7 -58°; C5-C6-C7-C8 -177°; C6-C7-C8-C9 65°; C7-C8-C9-C10 -112°; hydrogen bond N17-H···O22 2.09 Å | 10.9 |
| 5 | C1-Si2-C5-C6 174°; Si2-C5-C6-C7 152°; C5-C6-C7-C8 -165°; C6-C7-C8-C9 70°; C7-C8-C9-C10 15° | 12.3 |

C[Si](C)(C)[C@@]1(CCCc2ccco2)O[C@@H](C(N)=O)[C@H]1S(N)(=O)=O:

| conformer | shape | ΔE (kJ/mol) |
| --- | --- | --- |
| 1 | C1-Si2-C5-C6 86°; Si2-C5-C6-C7 -59°; C5-C6-C7-C8 -65°; C6-C7-C8-C9 -58°; C7-C8-C9-C10 132°; hydrogen bond N21-H···O18 1.96 Å | 0.0 |
| 2 | C1-Si2-C5-C6 -148°; Si2-C5-C6-C7 -67°; C5-C6-C7-C8 -173°; C6-C7-C8-C9 -177°; C7-C8-C9-C10 -111°; hydrogen bond N21-H···O18 2.00 Å | 5.0 |
| 3 | C1-Si2-C5-C6 -39°; Si2-C5-C6-C7 165°; C5-C6-C7-C8 178°; C6-C7-C8-C9 -60°; C7-C8-C9-C10 123°; hydrogen bond N21-H···O18 2.00 Å | 8.3 |
| 4 | C1-Si2-C5-C6 -77°; Si2-C5-C6-C7 56°; C5-C6-C7-C8 168°; C6-C7-C8-C9 177°; C7-C8-C9-C10 -115°; hydrogen bond N21-H···O18 2.13 Å | 20.1 |
| 5 | C1-Si2-C5-C6 164°; Si2-C5-C6-C7 61°; C5-C6-C7-C8 59°; C6-C7-C8-C9 54°; C7-C8-C9-C10 35°; hydrogen bond N21-H···O18 2.09 Å | 20.7 |